Deprotonation enthalpies of COC(=O)C(=O)CCO (calculated, isolated molecules, 298.15 K, machine-learned potential, ±0.02 eV)

{"ion_formed": "COC(=O)C(=O)[CH-]CO", "atom": "C", "deprotonation_enthalpy_ev": 14.995}
{"ion_formed": "COC(=O)C(=O)CC[O-]", "atom": "O", "deprotonation_enthalpy_ev": 15.680}